# Conformers (calculated, isolated molecules, atoms numbered as in the SMILES, hydrogens last, from a machine-learned potential, ±0.1 kcal/mol)

## COC(=O)[C@H](Br)CCc1ccc(OC)cc1

conformer,shape,energy above the lowest (kcal/mol)
1,C1-O2-C3-O4 -3°; O2-C3-C5-Br6 -85°; C3-C5-C7-C8 -63°; C5-C7-C8-C9 -54°; C7-C8-C9-C10 107°,0.00
2,C1-O2-C3-O4 1°; O2-C3-C5-Br6 -94°; C3-C5-C7-C8 -79°; C5-C7-C8-C9 60°; C7-C8-C9-C10 -100°,0.24
3,C1-O2-C3-O4 3°; O2-C3-C5-Br6 73°; C3-C5-C7-C8 -61°; C5-C7-C8-C9 -64°; C7-C8-C9-C10 -80°,0.33
4,C1-O2-C3-O4 3°; O2-C3-C5-Br6 75°; C3-C5-C7-C8 -174°; C5-C7-C8-C9 58°; C7-C8-C9-C10 -101°,0.65
5,C1-O2-C3-O4 -3°; O2-C3-C5-Br6 -86°; C3-C5-C7-C8 -67°; C5-C7-C8-C9 -180°; C7-C8-C9-C10 -85°,0.74

## COC(=O)CC[C@H](Br)C#N

conformer,shape,energy above the lowest (kcal/mol)
1,C1-O2-C3-O4 -1°; O2-C3-C5-C6 177°; C3-C5-C6-C7 66°; C5-C6-C7-Br8 179°,0.00
2,C1-O2-C3-O4 0°; O2-C3-C5-C6 180°; C3-C5-C6-C7 -64°; C5-C6-C7-Br8 -61°,0.09
3,C1-O2-C3-O4 0°; O2-C3-C5-C6 180°; C3-C5-C6-C7 -180°; C5-C6-C7-Br8 65°,1.10

## COC(=O)CC[C@H](Br)C(=O)OC

conformer,shape,energy above the lowest (kcal/mol)
1,C1-O2-C3-O4 0°; O2-C3-C5-C6 -180°; C3-C5-C6-C7 -66°; C5-C6-C7-Br8 -63°; C6-C7-C9-O10 22°,0.00
2,C1-O2-C3-O4 0°; O2-C3-C5-C6 177°; C3-C5-C6-C7 -67°; C5-C6-C7-Br8 -64°; C6-C7-C9-O10 -141°,1.05
3,C1-O2-C3-O4 0°; O2-C3-C5-C6 -173°; C3-C5-C6-C7 67°; C5-C6-C7-Br8 179°; C6-C7-C9-O10 -131°,1.18
4,C1-O2-C3-O4 0°; O2-C3-C5-C6 176°; C3-C5-C6-C7 176°; C5-C6-C7-Br8 -177°; C6-C7-C9-O10 23°,1.37
5,C1-O2-C3-O4 0°; O2-C3-C5-C6 179°; C3-C5-C6-C7 -180°; C5-C6-C7-Br8 56°; C6-C7-C9-O10 16°,1.68

## COC(=O)CC[C@H](Br)C(F)(F)F

conformer,shape,energy above the lowest (kcal/mol)
1,C1-O2-C3-O4 0°; O2-C3-C5-C6 -180°; C3-C5-C6-C7 -65°; C5-C6-C7-Br8 -61°; C6-C7-C9-F10 59°,0.00
2,C1-O2-C3-O4 0°; O2-C3-C5-C6 178°; C3-C5-C6-C7 -177°; C5-C6-C7-Br8 -66°; C6-C7-C9-F10 -61°,1.37
3,C1-O2-C3-O4 1°; O2-C3-C5-C6 -179°; C3-C5-C6-C7 -172°; C5-C6-C7-Br8 63°; C6-C7-C9-F10 68°,1.90
4,C1-O2-C3-O4 0°; O2-C3-C5-C6 32°; C3-C5-C6-C7 -77°; C5-C6-C7-Br8 -64°; C6-C7-C9-F10 57°,2.22

## COC(=O)CC[C@H](Br)C1CCC1

conformer,shape,energy above the lowest (kcal/mol)
1,C1-O2-C3-O4 0°; O2-C3-C5-C6 176°; C3-C5-C6-C7 -69°; C5-C6-C7-Br8 -69°; C6-C7-C9-C10 -173°,0.00
2,C1-O2-C3-O4 0°; O2-C3-C5-C6 179°; C3-C5-C6-C7 -177°; C5-C6-C7-Br8 -64°; C6-C7-C9-C10 -69°,0.12
3,C1-O2-C3-O4 0°; O2-C3-C5-C6 177°; C3-C5-C6-C7 -178°; C5-C6-C7-Br8 66°; C6-C7-C9-C10 -62°,0.69
4,C1-O2-C3-O4 -1°; O2-C3-C5-C6 -88°; C3-C5-C6-C7 -175°; C5-C6-C7-Br8 -64°; C6-C7-C9-C10 -68°,1.05
5,C1-O2-C3-O4 0°; O2-C3-C5-C6 175°; C3-C5-C6-C7 -67°; C5-C6-C7-Br8 -64°; C6-C7-C9-C10 68°,1.15